# Computed reaction enthalpies from bond strengths (gas phase, 298.15 K, bond dissociation enthalpies in kcal/mol, machine-learned potential, ±0.5 kcal/mol)

C#CCCN=C=N + chloromethane (CCl) → methane (C) + C#CCC(Cl)N=C=N; broken H-C in C#CCCN=C=N 93.1, C-Cl in chloromethane (CCl) 83.6; formed H-C in methane (C) 104.7, C-Cl in C#CCC(Cl)N=C=N 77.3; ΔH 176.7 - 182.0 = -5.3 kcal/mol

C=CCN=C=N + hydrogen fluoride (F) → C=CF + CN=C=N; broken C-C in C=CCN=C=N 93.0, F-H in hydrogen fluoride (F) 136.3; formed C-F in C=CF 124.1, C-H in CN=C=N 93.3; ΔH 229.3 - 217.4 = 11.9 kcal/mol